Calculated conformers (gas phase, atoms numbered as in the SMILES, hydrogens last, ±0.4 kJ/mol)

CC(=O)CCCCC(C)=O

| conformer | shape | energy above the lowest (kJ/mol) |
| --- | --- | --- |
| 1 | C1-C2-C4-C5 166°; C2-C4-C5-C6 -81°; C4-C5-C6-C7 72°; C5-C6-C7-C8 -81°; C6-C7-C8-C9 166° | 0.00 |
| 2 | C1-C2-C4-C5 -170°; C2-C4-C5-C6 71°; C4-C5-C6-C7 -180°; C5-C6-C7-C8 -71°; C6-C7-C8-C9 169° | 8.36 |
| 3 | C1-C2-C4-C5 175°; C2-C4-C5-C6 -72°; C4-C5-C6-C7 176°; C5-C6-C7-C8 -61°; C6-C7-C8-C9 -54° | 8.63 |
| 4 | C1-C2-C4-C5 162°; C2-C4-C5-C6 -67°; C4-C5-C6-C7 -66°; C5-C6-C7-C8 88°; C6-C7-C8-C9 180° | 9.41 |
| 5 | C1-C2-C4-C5 -173°; C2-C4-C5-C6 -178°; C4-C5-C6-C7 -176°; C5-C6-C7-C8 72°; C6-C7-C8-C9 -167° | 10.54 |

CC(=O)CCCCC(C)C

| conformer | shape | energy above the lowest (kJ/mol) |
| --- | --- | --- |
| 1 | C1-C2-C4-C5 170°; C2-C4-C5-C6 -71°; C4-C5-C6-C7 179°; C5-C6-C7-C8 175°; C6-C7-C8-C9 -174° | 0.00 |
| 2 | C1-C2-C4-C5 170°; C2-C4-C5-C6 -71°; C4-C5-C6-C7 180°; C5-C6-C7-C8 -176°; C6-C7-C8-C9 -62° | 0.05 |
| 3 | C1-C2-C4-C5 -180°; C2-C4-C5-C6 -180°; C4-C5-C6-C7 -180°; C5-C6-C7-C8 175°; C6-C7-C8-C9 62° | 0.88 |
| 4 | C1-C2-C4-C5 -170°; C2-C4-C5-C6 72°; C4-C5-C6-C7 -174°; C5-C6-C7-C8 -59°; C6-C7-C8-C9 -58° | 1.51 |
| 5 | C1-C2-C4-C5 178°; C2-C4-C5-C6 -175°; C4-C5-C6-C7 -65°; C5-C6-C7-C8 -170°; C6-C7-C8-C9 -62° | 2.82 |

CC(=O)CCCCNC(C)=O

| conformer | shape | energy above the lowest (kJ/mol) |
| --- | --- | --- |
| 1 | C1-C2-C4-C5 175°; C2-C4-C5-C6 -70°; C4-C5-C6-C7 146°; C5-C6-C7-N8 -66°; C6-C7-N8-C9 173°; hydrogen bond N8-H···O3 2.13 Å | 0.00 |
| 2 | C1-C2-C4-C5 -172°; C2-C4-C5-C6 -178°; C4-C5-C6-C7 -64°; C5-C6-C7-N8 -59°; C6-C7-N8-C9 102° | 1.41 |
| 3 | C1-C2-C4-C5 -169°; C2-C4-C5-C6 -180°; C4-C5-C6-C7 -64°; C5-C6-C7-N8 -60°; C6-C7-N8-C9 101° | 1.42 |
| 4 | C1-C2-C4-C5 170°; C2-C4-C5-C6 -64°; C4-C5-C6-C7 -59°; C5-C6-C7-N8 -60°; C6-C7-N8-C9 108° | 1.84 |